# Calculated reaction enthalpies from bond strengths (isolated molecules, 298.15 K, bond dissociation enthalpies in kcal/mol, from a machine-learned potential, ±0.4 kcal/mol)

C#CBCC#N + water, O → C#CBCO + hydrogen cyanide, C#N
Broken: C-C in C#CBCC#N 113.1, O-H in water, O 118.6
Formed: C-O in C#CBCO 83.7, C-H in hydrogen cyanide, C#N 126.3
ΔH = 231.7 - 210.0 = 21.7 kcal/mol

C#CCBC + bromine, BrBr → bromoacetylene, C#CBr + CBCBr
Broken: C-C in C#CCBC 119.0, Br-Br in bromine, BrBr 46.0
Formed: C-Br in bromoacetylene, C#CBr 95.3, C-Br in CBCBr 64.9
ΔH = 165.0 - 160.2 = 4.8 kcal/mol